Geometry, calculated (gas phase, Å, at the energy minimum):

C=C[C@H](C)Oc1cccnc1, C9H11NO

22
C=C[C@H](C)Oc1cccnc1 C9H11NO
H -2.731 -2.472 0.431
H -0.814 -1.454 -0.808
C 2.107 0.284 1.019
H 2.106 -0.018 2.059
H 0.108 0.289 -1.720
C 2.120 1.038 -1.579
H 2.166 1.360 -2.609
H -1.216 1.623 0.958
H -2.769 2.088 0.064
H -2.952 -0.164 -0.829
O -0.054 -0.585 0.893
C -2.126 0.103 -0.179
C 3.200 1.243 -0.737
C -1.175 -1.017 0.130
H 4.101 1.720 -1.097
H -1.164 -2.924 1.124
C -2.032 1.338 0.308
N 3.199 0.875 0.551
C -1.851 -2.099 0.951
H -2.162 -1.687 1.910
C 0.970 0.426 -1.086
C 0.969 0.033 0.246

Rotational constants (GHz): 2.372, 0.699, 0.628

C=C[C@H](C)c1c[nH]c(O[C@H]2CCCCC[C@H]3CCN[C@H]32)n1, C17H27N3O

48
C=C[C@H](C)c1c[nH]c(O[C@H]2CCCCC[C@H]3CCN[C@H]32)n1 C17H27N3O
H 1.912 3.134 1.390
C -0.261 -3.338 -3.732
H 2.081 0.857 4.832
H -0.160 2.599 2.173
C -1.591 -2.747 -3.256
H -2.149 -2.371 -4.117
C 1.606 2.391 -0.576
H 0.309 -3.699 -2.877
H 0.061 3.318 -1.820
H 2.187 0.127 1.098
H -2.418 0.180 -3.146
O 0.045 -0.311 0.535
H -1.590 0.765 1.161
C -2.420 -3.805 -2.582
H -1.239 3.441 0.431
N -0.609 -1.770 -1.167
H -4.025 -3.847 -3.946
C 0.075 2.060 1.252
C -0.622 -0.595 -0.598
N -1.324 0.332 -1.290
H -2.001 -4.211 -1.667
C -3.590 -4.247 -3.039
H -1.116 -0.838 2.786
C 2.561 1.104 1.396
H 1.375 -0.961 2.830
H 1.447 1.437 -1.083
C -0.535 0.657 1.426
H -4.145 -5.016 -2.520
H 3.411 2.059 3.123
C 2.900 1.123 2.881
H 1.094 1.854 3.806
C -0.513 0.070 2.833
H 0.609 -0.818 4.388
C -1.803 -0.315 -2.418
C 1.705 0.948 3.812
H 0.334 -2.579 -4.239
H -0.433 -4.168 -4.416
H 0.690 4.336 -0.515
C -1.353 -1.600 -2.325
C 0.423 3.311 -0.792
N -0.594 2.737 0.104
H 2.545 2.817 -0.924
H 3.489 1.256 0.839
C 1.590 2.187 0.939
H 3.615 0.320 3.077
C 0.830 -0.267 3.473
H -1.354 1.314 -1.020
H -1.049 0.770 3.481

Rotational constants (GHz): 0.574, 0.169, 0.153

C=C[C@H](C)c1c[nH]c(O[C@H]2CCCCC[C@@H]3CCN[C@H]32)n1, C17H27N3O

48
C=C[C@H](C)c1c[nH]c(O[C@H]2CCCCC[C@@H]3CCN[C@H]32)n1 C17H27N3O
H -2.348 -4.337 2.059
H -2.392 1.490 -2.509
C -0.889 2.518 -1.385
H 1.443 -1.128 -2.311
C 3.122 0.903 -1.358
H 1.510 1.982 1.249
C -1.351 -1.119 2.740
C 0.039 -3.147 2.654
C -1.343 -2.607 2.895
C 1.263 -0.151 -2.769
H -0.268 -0.773 -4.117
H 3.764 1.425 -2.066
C -1.502 2.090 -2.722
H -1.598 1.975 3.375
C 3.135 1.551 0.041
H 1.008 -0.039 0.009
O -0.934 1.755 0.876
C -0.639 1.316 -3.724
C -1.609 -0.162 3.672
H 1.474 1.914 -2.256
H 3.466 -0.132 -1.303
H -0.018 3.159 -1.527
C 0.934 0.961 -0.445
N 1.739 1.950 0.265
H -2.072 -3.023 0.905
C -1.126 0.752 1.734
H -1.634 3.121 -0.863
C 1.650 0.943 -1.793
H -1.869 -0.220 4.713
C -0.180 -0.083 -3.277
N -1.046 -0.533 1.515
H 1.937 -0.085 -3.628
H 0.462 -2.926 1.679
C -0.539 1.357 -0.465
H -1.141 0.483 -0.712
H 3.787 2.422 0.095
H -1.629 -2.838 3.924
N -1.456 1.051 3.012
H 0.331 -4.083 4.518
H -1.859 2.994 -3.222
H 1.724 -4.229 3.312
H 0.228 1.917 -4.011
H -0.863 -0.464 -2.515
H -1.238 1.212 -4.630
C 0.735 -3.857 3.539
H 3.481 0.826 0.785
C -2.344 -3.255 1.934
H -3.348 -2.874 2.113

Rotational constants (GHz): 0.436, 0.188, 0.181

C=C[C@H](C)c1c[nH]c(O[C@H]2CCCCC[C@@H]3CCN[C@@H]32)n1, C17H27N3O

48
C=C[C@H](C)c1c[nH]c(O[C@H]2CCCCC[C@@H]3CCN[C@@H]32)n1 C17H27N3O
H -2.588 4.144 -0.621
H -4.968 5.097 2.381
H -5.269 3.277 2.277
C 2.380 -2.159 0.469
H -1.108 1.336 2.932
C 1.394 -3.179 1.038
C -0.102 -2.933 0.856
H 4.442 -2.435 -2.007
N 2.499 0.160 -1.812
H -1.708 -1.157 -0.731
C 2.479 -2.061 -1.061
H 3.366 -2.460 0.831
H -1.049 -1.688 -2.275
N -1.244 1.258 0.311
O -0.122 0.638 -1.689
H 0.142 -3.527 -1.208
H -0.815 3.073 3.021
H 2.248 -3.038 -1.485
C -2.084 3.208 -0.464
C 3.912 -1.636 -1.492
C -2.010 2.381 0.615
H 0.485 -0.364 -0.005
H -3.412 1.779 2.074
C -0.577 -2.971 -0.604
H 3.608 -0.689 -3.419
C -3.261 3.888 2.119
C -4.567 4.101 2.266
C -2.629 2.536 1.971
H 1.341 -1.343 -2.754
C 1.594 -0.981 -1.742
C -1.587 2.304 3.067
H 1.595 -3.265 2.109
H -1.513 -3.529 -0.670
C 3.723 -0.400 -2.365
H 2.109 0.900 -2.378
H 2.206 -1.166 0.892
H -2.579 4.733 2.111
H -0.386 -1.981 1.313
H 4.548 0.307 -2.290
H 1.632 -4.157 0.606
C -0.830 -1.595 -1.209
C -0.878 1.433 -0.929
H 4.490 -1.368 -0.608
H -1.178 2.907 -2.396
N -1.349 2.583 -1.463
C 0.301 -0.596 -1.052
H -0.626 -3.705 1.421
H -2.053 2.341 4.050

Rotational constants (GHz): 0.548, 0.161, 0.144

C=C[C@H](C)c1cc(N(C)c2nnns2)c(S)c(Cl)c1N, C12H14ClN5S2

34
C=C[C@H](C)c1cc(N(C)c2nnns2)c(S)c(Cl)c1N C12H14ClN5S2
N 4.781 1.512 -1.281
C -1.448 -1.836 -2.281
H 1.456 1.361 3.293
H 2.461 -0.059 2.919
N 4.424 1.289 0.918
H -3.104 -0.448 -1.409
C -0.172 2.039 0.843
S 3.079 1.479 -1.209
C 0.511 -0.189 0.226
N -3.031 0.230 -0.667
C 0.813 1.047 0.787
H 1.291 -0.941 0.196
H -1.994 -3.727 -0.296
H 3.215 1.536 3.079
H 1.431 3.438 1.660
H -1.466 -2.745 1.072
H -0.014 -2.372 -0.861
C -1.897 -2.707 0.073
H -2.751 -2.377 -3.839
C -1.749 0.488 -0.231
C -1.435 1.731 0.338
C -2.516 -2.454 -2.788
S 0.115 3.636 1.509
H -3.604 1.046 -0.806
H -0.821 -1.244 -2.941
Cl -2.670 2.943 0.400
N 2.108 1.289 1.328
C -0.740 -0.495 -0.288
C 3.174 1.324 0.496
N 5.283 1.405 -0.118
H -2.892 -2.271 0.155
C 2.327 1.010 2.745
C -0.993 -1.884 -0.844
H -3.173 -3.056 -2.176

Rotational constants (GHz): 0.350, 0.193, 0.146

C=C[C@H](C)c1cccc(/N=C\[C@H]2CCc3nc(OC)cnc3C2)c1, C20H23N3O

47
C=C[C@H](C)c1cccc(/N=C\[C@H]2CCc3nc(OC)cnc3C2)c1 C20H23N3O
C 2.879 0.268 -2.463
H -5.591 1.089 1.980
C -1.282 -1.455 0.372
C -4.723 -0.329 0.594
C 2.587 1.354 1.173
H 2.384 -2.502 -2.514
C -4.689 0.583 1.665
H 3.209 4.369 -0.231
C -2.503 -0.716 0.842
H 0.179 0.691 0.954
N -3.654 -0.973 0.187
C 2.621 0.574 0.021
C 0.060 0.061 1.839
H 1.202 -0.263 3.693
H 4.190 -1.249 -1.634
H -5.610 -2.432 -0.759
H 0.697 0.056 -2.582
H -5.253 -1.113 -1.883
C 1.512 -1.864 -2.552
C 2.823 2.726 1.084
H 4.184 -1.190 -3.402
C 3.044 3.303 -0.159
C -2.453 0.195 1.887
C 2.852 1.147 -1.228
C -5.921 -1.444 -1.090
N -3.564 0.840 2.297
H 2.894 0.937 -3.328
H -1.563 -2.487 0.160
H -6.947 -1.463 -1.439
H -1.147 1.585 2.809
H 2.456 -0.494 0.099
C 1.607 -0.535 -2.545
H -0.366 -2.009 2.247
H 0.547 -2.349 -2.604
C 4.144 -0.584 -2.497
H 0.770 -1.778 0.925
N 2.384 0.773 2.445
H 2.820 3.323 1.985
H -0.956 -1.021 -0.578
C 1.281 0.191 2.704
C -0.141 -1.386 1.377
C -1.177 0.512 2.616
H 5.024 0.056 -2.469
H 3.232 2.980 -2.276
O -5.910 -0.521 -0.004
H -1.193 0.019 3.594
C 3.058 2.521 -1.312

Rotational constants (GHz): 0.381, 0.130, 0.111